Calculated forces (±0.009 eV/Å), one bond to hydrogen stretched or pressed. Atoms in the order of the SMILES, hydrogens last

molecule                           bond     relaxed length (Å)  length (Å)  force on H, away from its neighbour (eV/Å)  energy above the relaxed shape (eV)
C[S@@](=O)[C@H](F)Cc1cccs1         C1–H12   1.08                1.19        -2.73                                       0.16
OCCCSCc1ccc(F)cc1                  C3–H18   1.10                1.01        3.59                                        0.14
Fc1ccc([C@H]2CC[C@@H](CCl)CC2)cc1  C7–H19   1.10                1.43        -4.32                                       0.96
C=C(CCO)CO/C=C\C(C)(C)C            C6–H22   1.10                1.31        -3.72                                       0.50
NC(=O)C(=C=O)CC=O                  N1–H10   1.01                0.89        8.05                                        0.42
FC(F)c1ccc(-c2ccc(Cl)cc2)cc1       C13–H22  1.08                1.20        -2.82                                       0.17